Calculated conformers (isolated molecules, atoms numbered as in the SMILES, hydrogens last, machine-learned potential, ±0.4 kJ/mol)

CS[C@H]1CC[C@@H](C(=O)c2nnc3c(Br)cnnc3n2)[C@@H](F)N1:

conformer: shape | energy above the lowest (kJ/mol)
1: C1-S2-C3-C4 -57°; C5-C6-C7-O8 -1°; C6-C7-C9-N10 -161° | 0.0
2: C1-S2-C3-C4 172°; C5-C6-C7-O8 19°; C6-C7-C9-N10 36°; S2 on C3 equatorial; C7 on C6 axial; F21 on C20 equatorial | 12.8
3: C1-S2-C3-C4 165°; C5-C6-C7-O8 3°; C6-C7-C9-N10 -157° | 17.2
4: C1-S2-C3-C4 166°; C5-C6-C7-O8 126°; C6-C7-C9-N10 153° | 18.1
5: C1-S2-C3-C4 -59°; C5-C6-C7-O8 7°; C6-C7-C9-N10 14° | 18.7

C#CCCC[C@H](S)Br:

1: C2-C3-C4-C5 54°; C3-C4-C5-C6 52°; C4-C5-C6-S7 180°; C5-C6-S7-H17 174° | 0.0
2: C2-C3-C4-C5 -52°; C3-C4-C5-C6 -54°; C4-C5-C6-S7 -57°; C5-C6-S7-H17 -52° | 1.8
3: C2-C3-C4-C5 62°; C3-C4-C5-C6 178°; C4-C5-C6-S7 -173°; C5-C6-S7-H17 179° | 3.3
4: C2-C3-C4-C5 63°; C3-C4-C5-C6 -176°; C4-C5-C6-S7 -62°; C5-C6-S7-H17 -57° | 3.4
5: C2-C3-C4-C5 63°; C3-C4-C5-C6 -174°; C4-C5-C6-S7 -64°; C5-C6-S7-H17 178° | 3.5

17
C#CCCC[C@H](S)Br conformer 1, 0.0 kJ/mol
C 0.0880 -2.2514 -1.8376
C 0.0219 -1.9267 -0.6783
C -0.0354 -1.4835 0.7140
C 0.9169 -0.3189 1.0031
C 0.7412 0.8703 0.0662
C -0.6826 1.3841 -0.0504
S -0.6996 2.7792 -1.1801
Br -1.4013 1.8663 1.7164
H 0.1416 -2.5509 -2.8545
H 0.2100 -2.3207 1.3676
H -1.0598 -1.1943 0.9564
H 1.9459 -0.6680 0.9141
H 0.7662 -0.0032 2.0348
H 1.0472 0.5837 -0.9429
H 1.3873 1.6885 0.3876
H -1.3595 0.6151 -0.4066
H -2.0279 2.9304 -1.2097

17
C#CCCC[C@H](S)Br conformer 2, 1.8 kJ/mol
C -0.1732 2.9261 -0.6257
C -0.4897 2.0291 0.1152
C -0.8415 0.9121 0.9902
C 0.3092 -0.0818 1.1797
C 0.9231 -0.5775 -0.1261
C -0.0846 -1.1641 -1.1012
S -1.0600 -2.5264 -0.4604
Br 0.8678 -1.6518 -2.7483
H 0.0926 3.7253 -1.2718
H -1.7120 0.3983 0.5779
H -1.1468 1.2998 1.9621
H -0.0656 -0.9243 1.7603
H 1.0994 0.3939 1.7615
H 1.6804 -1.3338 0.0873
H 1.4236 0.2482 -0.6328
H -0.8044 -0.4182 -1.4282
H -0.0183 -3.2551 -0.0395

17
C#CCCC[C@H](S)Br conformer 3, 3.3 kJ/mol
C -2.6473 -1.5454 -1.1442
C -1.5339 -1.2076 -1.4586
C -0.1838 -0.7676 -1.8075
C 0.3163 0.3593 -0.8998
C 0.4122 -0.0805 0.5525
C 0.9552 0.9929 1.4780
S 1.2042 0.2770 3.1080
Br -0.2612 2.5319 1.5419
H -3.6281 -1.8485 -0.8745
H -0.1779 -0.4312 -2.8443
H 0.4948 -1.6207 -1.7474
H 1.2996 0.6785 -1.2520
H -0.3537 1.2144 -0.9832
H -0.5650 -0.4035 0.9148
H 1.0868 -0.9393 0.6268
H 1.8852 1.4112 1.1065
H 1.6967 1.3792 3.6829

17
C#CCCC[C@H](S)Br conformer 4, 3.4 kJ/mol
C 2.5497 0.2250 -2.0774
C 2.1340 -0.2952 -1.0728
C 1.6033 -0.8930 0.1518
C 0.4622 -0.0750 0.7627
C -0.7392 0.0099 -0.1688
C -1.8428 0.8968 0.3795
S -2.5673 0.3446 1.9265
Br -3.2065 1.1422 -1.0114
H 2.9246 0.6736 -2.9635
H 2.4115 -0.9891 0.8771
H 1.2539 -1.9038 -0.0676
H 0.1694 -0.5305 1.7079
H 0.8250 0.9306 0.9867
H -0.4256 0.4140 -1.1325
H -1.1468 -0.9867 -0.3558
H -1.4763 1.9015 0.5772
H -2.9291 -0.8650 1.4805